# Conformers of CC(C)[C@H]1O[C@@H]1Cc1ccccc1 (calculated, isolated molecules, atoms numbered as in the SMILES, hydrogens last, machine-learned potential, ±0.4 kJ/mol)

| conformer | shape | relative energy (kJ/mol) |
| --- | --- | --- |
| 1 | C1-C2-C4-O5 -163°; O5-C6-C7-C8 -163°; C6-C7-C8-C9 81° | 0.00 |
| 2 | C1-C2-C4-O5 -164°; O5-C6-C7-C8 -163°; C6-C7-C8-C9 -85° | 0.21 |
| 3 | C1-C2-C4-O5 -162°; O5-C6-C7-C8 79°; C6-C7-C8-C9 -64° | 1.43 |
| 4 | C1-C2-C4-O5 -45°; O5-C6-C7-C8 -165°; C6-C7-C8-C9 80° | 2.99 |
| 5 | C1-C2-C4-O5 -52°; O5-C6-C7-C8 -161°; C6-C7-C8-C9 90° | 4.51 |